## Conformers, calculated (isolated molecules, atoms numbered as in the SMILES, hydrogens last, from a machine-learned potential, ±0.004 eV)

### CSC[C@H](Br)N(C)C

| conformer | shape | energy above the lowest (eV) |
| --- | --- | --- |
| 1 | C1-S2-C3-C4 -80°; S2-C3-C4-Br5 -165°; C3-C4-N6-C7 -169° | 0.000 |
| 2 | C1-S2-C3-C4 167°; S2-C3-C4-Br5 -180°; C3-C4-N6-C7 50° | 0.012 |
| 3 | C1-S2-C3-C4 57°; S2-C3-C4-Br5 177°; C3-C4-N6-C7 49° | 0.023 |
| 4 | C1-S2-C3-C4 101°; S2-C3-C4-Br5 -75°; C3-C4-N6-C7 55° | 0.079 |
| 5 | C1-S2-C3-C4 -76°; S2-C3-C4-Br5 -74°; C3-C4-N6-C7 55° | 0.100 |

### O=C(O)[C@H](F)NC(F)F

| conformer | shape | energy above the lowest (eV) |
| --- | --- | --- |
| 1 | O1-C2-O3-H10 -2°; O1-C2-C4-F5 94°; C2-C4-N6-C7 -170°; C4-N6-C7-F8 -59° | 0.000 |
| 2 | O1-C2-O3-H10 -2°; O1-C2-C4-F5 116°; C2-C4-N6-C7 -132°; C4-N6-C7-F8 -60° | 0.012 |
| 3 | O1-C2-O3-H10 1°; O1-C2-C4-F5 -110°; C2-C4-N6-C7 -164°; C4-N6-C7-F8 -60° | 0.038 |
| 4 | O1-C2-O3-H10 2°; O1-C2-C4-F5 45°; C2-C4-N6-C7 66°; C4-N6-C7-F8 91° | 0.069 |

13
O=C(O)[C@H](F)NC(F)F conformer 1, 0.000 eV
O 0.9660 1.9652 -0.8685
C 1.1733 1.2275 0.0550
O 2.0538 1.4575 1.0323
C 0.4918 -0.1232 0.2291
F 1.3743 -1.0403 -0.3475
N -0.7600 -0.0780 -0.4022
C -1.6759 -1.1241 -0.2166
F -1.2040 -2.3398 -0.6076
F -1.9524 -1.2530 1.1025
H 2.4878 2.2970 0.8326
H 0.3894 -0.3993 1.2741
H -0.7500 0.3385 -1.3202
H -2.5940 -0.9280 -0.7628

13
O=C(O)[C@H](F)NC(F)F conformer 2, 0.012 eV
O 0.5208 0.4548 2.1012
C 0.6985 -0.4771 1.3637
O 1.1031 -1.6862 1.7506
C 0.4971 -0.4154 -0.1481
F 1.7476 -0.6239 -0.7085
N -0.0211 0.8438 -0.5117
C -1.1278 0.8874 -1.3649
F -0.8337 0.2867 -2.5373
F -2.2053 0.1931 -0.8717
H 1.2477 -1.6488 2.7049
H -0.1379 -1.2327 -0.4850
H -0.0424 1.5080 0.2471
H -1.4466 1.9103 -1.5404

13
O=C(O)[C@H](F)NC(F)F conformer 3, 0.038 eV
O -0.4569 0.2212 2.7184
C 0.2352 0.1290 1.7458
O 1.5013 0.5724 1.6675
C -0.1979 -0.5119 0.4376
F 0.5145 -1.7013 0.3270
N 0.0429 0.3758 -0.6348
C -0.5888 0.1303 -1.8693
F -0.2717 -1.0779 -2.4102
F -1.9271 0.1109 -1.6908
H 1.7227 0.9501 2.5278
H -1.2528 -0.7592 0.4915
H 1.0064 0.6604 -0.7207
H -0.3280 0.9002 -2.5899

13
O=C(O)[C@H](F)NC(F)F conformer 4, 0.069 eV
O -1.2341 -0.7699 -1.4389
C -0.5262 0.1915 -1.3339
O -0.7785 1.3856 -1.8847
C 0.7717 0.2358 -0.5315
F 1.4785 -0.9143 -0.8332
N 0.4861 0.3735 0.8469
C -0.1799 -0.6791 1.5131
F 0.7009 -1.5694 2.0440
F -0.8612 -0.1735 2.5665
H -1.6278 1.3139 -2.3395
H 1.3681 1.0861 -0.8486
H 1.2608 0.7284 1.3874
H -0.8584 -1.2087 0.8524